## Bond lengths and angles of O=S(=O)(Nc1cc[nH]n1)[C@H]1CCC[C@H]2C[C@H]21, calculated (isolated molecules, atoms numbered as in the SMILES, hydrogens last)

bond	length (Å)
O1=S2	1.427
S2=O3	1.427
S2-N4	1.645
N4-C5	1.402
C5:C6	1.409
C6:C7	1.375
C7:N8	1.350
N8:N9	1.349
S2-C10	1.791
C10-C11	1.526
C11-C12	1.525
C12-C13	1.526
C13-C14	1.522
C14-C15	1.503
C15-C16	1.507
N9:C5	1.327
C16-C10	1.507
C16-C14	1.513
N4-H17	1.010
C6-H18	1.073
C7-H19	1.075
N8-H20	1.002
C10-H21	1.095
C11-H22	1.088
C11-H23	1.092
C12-H24	1.093
C12-H25	1.090
C13-H26	1.090
C13-H27	1.092
C14-H28	1.081
C15-H29	1.082
C15-H30	1.080
C16-H31	1.080

angle	value (degrees)
O1-S2-O3	121.6
O1-S2-N4	106.8
O1-S2-C10	107.9
O3-S2-N4	105.0
O3-S2-C10	107.0
N4-S2-C10	107.9
S2-N4-C5	122.8
N4-C5-C6	128.5
N4-C5-N9	118.9
C6-C5-N9	112.6
C5-C6-C7	103.7
C6-C7-N8	107.0
C7-N8-N9	112.9
N8-N9-C5	103.8